Conformers, calculated (gas phase, atoms numbered as in the SMILES, hydrogens last, machine-learned potential, ±0.4 kJ/mol)

**CC(=O)c1cc(C(C)(C)C)ccn1**

| conformer | shape | relative energy (kJ/mol) |
| --- | --- | --- |
| 1 | C1-C2-C4-C5 -180°; C5-C6-C7-C8 -180° | 0.0 |
| 2 | C1-C2-C4-C5 180°; C5-C6-C7-C8 0° | 0.2 |
| 3 | C1-C2-C4-C5 -8°; C5-C6-C7-C8 179° | 25.0 |

**CC(=O)c1cc(CN)ccn1**

| conformer | shape | relative energy (kJ/mol) |
| --- | --- | --- |
| 1 | C1-C2-C4-C5 -179°; C5-C6-C7-N8 -152°; C6-C7-N8-H18 71° | 0.0 |
| 2 | C1-C2-C4-C5 -179°; C5-C6-C7-N8 -86°; C6-C7-N8-H18 -57° | 2.6 |
| 3 | C1-C2-C4-C5 -179°; C5-C6-C7-N8 -21°; C6-C7-N8-H18 -69° | 2.7 |
| 4 | C1-C2-C4-C5 0°; C5-C6-C7-N8 33°; C6-C7-N8-H18 69° | 24.1 |
| 5 | C1-C2-C4-C5 -3°; C5-C6-C7-N8 155°; C6-C7-N8-H18 172° | 25.4 |

**CC(=O)c1cc(CO)ccn1**

| conformer | shape | relative energy (kJ/mol) |
| --- | --- | --- |
| 1 | C1-C2-C4-C5 -177°; C5-C6-C7-O8 -153°; C6-C7-O8-H18 67° | 0.0 |
| 2 | C1-C2-C4-C5 179°; C5-C6-C7-O8 179°; C6-C7-O8-H18 -180° | 0.3 |
| 3 | C1-C2-C4-C5 -177°; C5-C6-C7-O8 -1°; C6-C7-O8-H18 179° | 3.8 |

**CC(=O)c1cc(Cl)ccn1**

| conformer | shape | relative energy (kJ/mol) |
| --- | --- | --- |
| 1 | C1-C2-C4-C5 -179° | 0.0 |
| 2 | C1-C2-C4-C5 1° | 24.0 |